**Calculated vibrations (gas phase, harmonic)**

COC(=O)c1cncc(O)c1, C7H7NO3

Harmonic vibrations (cm^-1): 48, 106, 146, 159, 206, 230, 297, 330, 348, 404, 447, 496, 538, 562, 676, 709, 784, 808, 915, 929, 930, 968, 1035, 1042, 1135, 1165, 1186, 1205, 1223, 1273, 1298, 1343, 1360, 1474, 1480, 1497, 1508, 1517, 1634, 1650, 1779, 3068, 3151, 3184, 3185, 3187, 3215, 3842
Zero-point energy: 3.699 eV
Entropy at 298.15 K (vibrations below 60 cm^-1 counted as 60): 408.9 J/(mol K)
Rotational constants (GHz): 2.722, 0.661, 0.534

COC(=O)c1cncc(OC(C)=O)c1, C9H9NO4

Harmonic vibrations (cm^-1): 30, 42, 61, 88, 106, 113, 156, 159, 208, 258, 279, 329, 359, 408, 447, 499, 521, 554, 597, 655, 702, 726, 783, 810, 875, 926, 949, 964, 981, 1024, 1040, 1045, 1071, 1129, 1182, 1186, 1219, 1240, 1251, 1267, 1328, 1341, 1410, 1461, 1477, 1480, 1487, 1497, 1500, 1508, 1620, 1651, 1782, 1830, 3068, 3068, 3143, 3152, 3184, 3184, 3196, 3211, 3217
Zero-point energy: 4.714 eV
Entropy at 298.15 K (vibrations below 60 cm^-1 counted as 60): 488.8 J/(mol K)
Rotational constants (GHz): 1.808, 0.325, 0.289

COC(=O)c1cncc(S)c1, C7H7NO2S

Harmonic vibrations (cm^-1): 42, 104, 120, 126, 158, 183, 207, 238, 342, 356, 422, 434, 487, 503, 658, 708, 769, 780, 873, 912, 942, 957, 973, 1022, 1042, 1129, 1153, 1186, 1201, 1229, 1257, 1326, 1345, 1454, 1468, 1485, 1497, 1508, 1603, 1633, 1782, 2715, 3069, 3152, 3163, 3185, 3200, 3213
Zero-point energy: 3.553 eV
Entropy at 298.15 K (vibrations below 60 cm^-1 counted as 60): 429.1 J/(mol K)
Rotational constants (GHz): 2.283, 0.512, 0.419

COc1cncc(C(C)=O)c1, C8H9NO2

Harmonic vibrations (cm^-1): 52, 100, 144, 153, 165, 214, 271, 277, 361, 430, 450, 468, 518, 572, 610, 638, 700, 717, 901, 902, 929, 963, 994, 1034, 1048, 1078, 1103, 1183, 1187, 1214, 1251, 1288, 1329, 1357, 1396, 1454, 1478, 1485, 1488, 1499, 1507, 1517, 1624, 1638, 1745, 3029, 3050, 3100, 3121, 3167, 3168, 3181, 3194, 3226
Zero-point energy: 4.319 eV
Entropy at 298.15 K (vibrations below 60 cm^-1 counted as 60): 416.4 J/(mol K)
Rotational constants (GHz): 1.930, 0.785, 0.562

COc1cncc(C2CC2)c1, C9H11NO

Harmonic vibrations (cm^-1): 55, 97, 136, 142, 218, 270, 279, 350, 384, 453, 485, 528, 591, 618, 698, 723, 791, 832, 875, 894, 898, 925, 951, 969, 1034, 1052, 1074, 1079, 1097, 1134, 1160, 1183, 1206, 1212, 1214, 1236, 1276, 1302, 1356, 1418, 1464, 1476, 1485, 1500, 1507, 1518, 1520, 1624, 1642, 3020, 3088, 3144, 3148, 3162, 3169, 3175, 3182, 3200, 3231, 3244
Zero-point energy: 5.002 eV
Entropy at 298.15 K (vibrations below 60 cm^-1 counted as 60): 409.0 J/(mol K)
Rotational constants (GHz): 1.678, 0.850, 0.593

COc1cncc(N(C)C)c1, C8H12N2O

Harmonic vibrations (cm^-1): 56, 81, 138, 166, 178, 211, 229, 280, 290, 314, 371, 432, 483, 524, 552, 578, 638, 706, 715, 851, 870, 894, 902, 999, 1027, 1085, 1098, 1133, 1157, 1180, 1184, 1192, 1221, 1261, 1296, 1308, 1355, 1392, 1450, 1474, 1482, 1490, 1497, 1504, 1506, 1516, 1518, 1525, 1540, 1609, 1648, 2984, 2992, 3026, 3090, 3096, 3096, 3136, 3144, 3159, 3204, 3209, 3227
Zero-point energy: 5.299 eV
Entropy at 298.15 K (vibrations below 60 cm^-1 counted as 60): 427.6 J/(mol K)
Rotational constants (GHz): 2.418, 0.678, 0.537